Computed forces (±0.9 kJ/mol/Å), one bond to hydrogen stretched or pressed. Atoms in the order of the SMILES, hydrogens last

| molecule | bond | relaxed length (Å) | length (Å) | force on H, away from its neighbour (kJ/mol/Å) | energy above the relaxed shape (kJ/mol) |
| --- | --- | --- | --- | --- | --- |
| COC[C@@H]1CC[C@@H]1c1ccc(C#N)cc1 | C14–H29 | 1.080 | 0.994 | 378.8 | 15.1 |
| NC(=O)/C=C/C=C\C=C/OC(F)(F)F | C5–H18 | 1.083 | 1.408 | -463.6 | 101.0 |